Computed bond strengths (gas phase, 298.15 K, ±2 kJ/mol):

NCc1ccc2cc(C(N)=O)oc2c1

| bond | radicals formed | bond dissociation enthalpy (kJ/mol) |
| --- | --- | --- |
| C-N | [NH2] + [CH2]c1ccc2cc(C(N)=O)oc2c1 | 302 |
| C-C | [CH2]N + NC(=O)c1cc2cc[c]cc2o1 | 400 |
| C-C | NCc1ccc2c[c]oc2c1 + N[C]=O | 458 |
| C-N | NCc1ccc2cc([C]=O)oc2c1 + [NH2] | 422 |
| N-H | [NH]Cc1ccc2cc(C(N)=O)oc2c1 + [H] | 420 |
| C-H | N[CH]c1ccc2cc(C(N)=O)oc2c1 + [H] | 332 |
| C-H | NCc1[c]cc2cc(C(N)=O)oc2c1 + [H] | 474 |
| C-H | NCc1c[c]c2cc(C(N)=O)oc2c1 + [H] | 475 |
| C-H | NCc1ccc2[c]c(C(N)=O)oc2c1 + [H] | 508 |
| N-H | [NH]C(=O)c1cc2ccc(CN)cc2o1 + [H] | 474 |
| C-H | NCc1[c]c2oc(C(N)=O)cc2cc1 + [H] | 481 |

C=C(C)C=CC(=C)CC(=O)O

| bond | radicals formed | bond dissociation enthalpy (kJ/mol) |
| --- | --- | --- |
| C-C | C=[C]C=CC(=C)CC(=O)O + [CH3] | 370 |
| C-C | C=[C]C + [CH]=CC(=C)CC(=O)O | 480 |
| C-C | [CH]=CC(=C)C + C=[C]CC(=O)O | 483 |
| C-C | C=[C]C=CC(=C)C + [CH2]C(=O)O | 354 |
| C-C | [CH2]C(=C)C=CC(=C)C + O=[C]O | 337 |
| C-O | C=C(C)C=CC(=C)C[C]=O + [OH] | 456 |
| C-H | [CH]=C(C)C=CC(=C)CC(=O)O + [H] | 473 |
| C-H | [CH2]C(=C)C=CC(=C)CC(=O)O + [H] | 380 |
| C-H | C=C(C)[C]=CC(=C)CC(=O)O + [H] | 431 |
| C-H | C=C(C)C=[C]C(=C)CC(=O)O + [H] | 435 |
| C-H | [CH]=C(C=CC(=C)C)CC(=O)O + [H] | 474 |
| C-H | C=C(C)C=CC(=C)[CH]C(=O)O + [H] | 359 |
| O-H | C=C(C)C=CC(=C)CC([O])=O + [H] | 456 |

CCNC(=O)CNC(C)=O

| bond | radicals formed | bond dissociation enthalpy (kJ/mol) |
| --- | --- | --- |
| C-C | [CH3] + [CH2]NC(=O)CNC(C)=O | 348 |
| C-N | [CH2]C + CC(=O)NCC([NH])=O | 409 |
| C-N | CC[NH] + CC(=O)NC[C]=O | 418 |
| C-C | CCN[C]=O + [CH2]NC(C)=O | 349 |
| C-N | [CH2]C(=O)NCC + CC([NH])=O | 394 |
| C-N | CCNC(=O)C[NH] + C[C]=O | 402 |
| C-C | CCNC(=O)CN[C]=O + [CH3] | 376 |
| C-H | [CH2]CNC(=O)CNC(C)=O + [H] | 429 |
| C-H | C[CH]NC(=O)CNC(C)=O + [H] | 387 |
| N-H | CC[N]C(=O)CNC(C)=O + [H] | 455 |
| C-H | CCNC(=O)[CH]NC(C)=O + [H] | 357 |
| N-H | CCNC(=O)C[N]C(C)=O + [H] | 454 |
| C-H | [CH2]C(=O)NCC(=O)NCC + [H] | 412 |